Bond dissociation enthalpy by substituent, computed (gas phase, 298.15 K, ±0.6 kcal/mol)

substituent,molecule,product,bond dissociation enthalpy (kcal/mol)
cyclopropyl,CC(=O)c1cccc2cc(C3CC3)[nH]c12,CC(=O)c1cc[c]c2cc(C3CC3)[nH]c12 + [H],112.8
aminomethyl,CC(=O)c1cccc2cc(CN)[nH]c12,CC(=O)c1cc[c]c2cc(CN)[nH]c12 + [H],112.8
tert-butyl,CC(=O)c1cccc2cc(C(C)(C)C)[nH]c12,CC(=O)c1cc[c]c2cc(C(C)(C)C)[nH]c12 + [H],112.8
isopropyl,CC(=O)c1cccc2cc(C(C)C)[nH]c12,CC(=O)c1cc[c]c2cc(C(C)C)[nH]c12 + [H],112.8
dimethylamino,CC(=O)c1cccc2cc(N(C)C)[nH]c12,CC(=O)c1cc[c]c2cc(N(C)C)[nH]c12 + [H],112.8
ethyl,CCc1cc2cccc(C(C)=O)c2[nH]1,CCc1cc2[c]ccc(C(C)=O)c2[nH]1 + [H],112.8
methyl,CC(=O)c1cccc2cc(C)[nH]c12,CC(=O)c1cc[c]c2cc(C)[nH]c12 + [H],112.8
amino,CC(=O)c1cccc2cc(N)[nH]c12,CC(=O)c1cc[c]c2cc(N)[nH]c12 + [H],112.9
acetamido,CC(=O)Nc1cc2cccc(C(C)=O)c2[nH]1,CC(=O)Nc1cc2[c]ccc(C(C)=O)c2[nH]1 + [H],112.9
H,CC(=O)c1cccc2cc[nH]c12,CC(=O)c1cc[c]c2cc[nH]c12 + [H],112.9
methoxy,COc1cc2cccc(C(C)=O)c2[nH]1,COc1cc2[c]ccc(C(C)=O)c2[nH]1 + [H],112.9
hydroxymethyl,CC(=O)c1cccc2cc(CO)[nH]c12,CC(=O)c1cc[c]c2cc(CO)[nH]c12 + [H],112.9
hydroxy,CC(=O)c1cccc2cc(O)[nH]c12,CC(=O)c1cc[c]c2cc(O)[nH]c12 + [H],113.0
phenyl,CC(=O)c1cccc2cc(-c3ccccc3)[nH]c12,CC(=O)c1cc[c]c2cc(-c3ccccc3)[nH]c12 + [H],113.0
methylthio,CSc1cc2cccc(C(C)=O)c2[nH]1,CSc1cc2[c]ccc(C(C)=O)c2[nH]1 + [H],113.0
vinyl,C=Cc1cc2cccc(C(C)=O)c2[nH]1,C=Cc1cc2[c]ccc(C(C)=O)c2[nH]1 + [H],113.0
mercapto,CC(=O)c1cccc2cc(S)[nH]c12,CC(=O)c1cc[c]c2cc(S)[nH]c12 + [H],113.1
ethynyl,C#Cc1cc2cccc(C(C)=O)c2[nH]1,C#Cc1cc2[c]ccc(C(C)=O)c2[nH]1 + [H],113.2
acetyl,CC(=O)c1cc2cccc(C(C)=O)c2[nH]1,CC(=O)c1cc2[c]ccc(C(C)=O)c2[nH]1 + [H],113.2
acetoxy,CC(=O)Oc1cc2cccc(C(C)=O)c2[nH]1,CC(=O)Oc1cc2[c]ccc(C(C)=O)c2[nH]1 + [H],113.2
fluoro,CC(=O)c1cccc2cc(F)[nH]c12,CC(=O)c1cc[c]c2cc(F)[nH]c12 + [H],113.2
methoxycarbonyl,COC(=O)c1cc2cccc(C(C)=O)c2[nH]1,COC(=O)c1cc2[c]ccc(C(C)=O)c2[nH]1 + [H],113.2
chloro,CC(=O)c1cccc2cc(Cl)[nH]c12,CC(=O)c1cc[c]c2cc(Cl)[nH]c12 + [H],113.2
bromo,CC(=O)c1cccc2cc(Br)[nH]c12,CC(=O)c1cc[c]c2cc(Br)[nH]c12 + [H],113.2
carboxy,CC(=O)c1cccc2cc(C(=O)O)[nH]c12,CC(=O)c1cc[c]c2cc(C(=O)O)[nH]c12 + [H],113.3
formyl,CC(=O)c1cccc2cc(C=O)[nH]c12,CC(=O)c1cc[c]c2cc(C=O)[nH]c12 + [H],113.3
trifluoromethyl,CC(=O)c1cccc2cc(C(F)(F)F)[nH]c12,CC(=O)c1cc[c]c2cc(C(F)(F)F)[nH]c12 + [H],113.4
methylsulfonyl,CC(=O)c1cccc2cc(S(C)(=O)=O)[nH]c12,CC(=O)c1cc[c]c2cc(S(C)(=O)=O)[nH]c12 + [H],113.5
cyano,CC(=O)c1cccc2cc(C#N)[nH]c12,CC(=O)c1cc[c]c2cc(C#N)[nH]c12 + [H],113.5
nitro,CC(=O)c1cccc2cc([N+](=O)[O-])[nH]c12,CC(=O)c1cc[c]c2cc([N+](=O)[O-])[nH]c12 + [H],113.7

substituent,molecule,product,bond dissociation enthalpy (kcal/mol)
fluoro,O=C(OCF)c1cccc(C(F)(F)F)c1,O=[C]c1cccc(C(F)(F)F)c1 + [O]CF,95.2
chloro,O=C(OCCl)c1cccc(C(F)(F)F)c1,O=[C]c1cccc(C(F)(F)F)c1 + [O]CCl,95.8
bromo,O=C(OCBr)c1cccc(C(F)(F)F)c1,O=[C]c1cccc(C(F)(F)F)c1 + [O]CBr,97.1
acetoxy,CC(=O)OCOC(=O)c1cccc(C(F)(F)F)c1,CC(=O)OC[O] + O=[C]c1cccc(C(F)(F)F)c1,97.5
methoxy,COCOC(=O)c1cccc(C(F)(F)F)c1,COC[O] + O=[C]c1cccc(C(F)(F)F)c1,97.8
carbamoyl,NC(=O)COC(=O)c1cccc(C(F)(F)F)c1,NC(=O)C[O] + O=[C]c1cccc(C(F)(F)F)c1,98.3
methylthio,CSCOC(=O)c1cccc(C(F)(F)F)c1,CSC[O] + O=[C]c1cccc(C(F)(F)F)c1,98.4
nitro,O=C(OC[N+](=O)[O-])c1cccc(C(F)(F)F)c1,O=[C]c1cccc(C(F)(F)F)c1 + [O]C[N+](=O)[O-],99.4
hydroxy,O=C(OCO)c1cccc(C(F)(F)F)c1,O=[C]c1cccc(C(F)(F)F)c1 + [O]CO,100.0
acetyl,CC(=O)COC(=O)c1cccc(C(F)(F)F)c1,CC(=O)C[O] + O=[C]c1cccc(C(F)(F)F)c1,100.1
mercapto,O=C(OCS)c1cccc(C(F)(F)F)c1,O=[C]c1cccc(C(F)(F)F)c1 + [O]CS,100.4
methylsulfonyl,CS(=O)(=O)COC(=O)c1cccc(C(F)(F)F)c1,CS(=O)(=O)C[O] + O=[C]c1cccc(C(F)(F)F)c1,100.5
trifluoromethyl,O=C(OCC(F)(F)F)c1cccc(C(F)(F)F)c1,O=[C]c1cccc(C(F)(F)F)c1 + [O]CC(F)(F)F,100.6
amino,NCOC(=O)c1cccc(C(F)(F)F)c1,NC[O] + O=[C]c1cccc(C(F)(F)F)c1,100.6
formyl,O=CCOC(=O)c1cccc(C(F)(F)F)c1,[O]CC=O + O=[C]c1cccc(C(F)(F)F)c1,100.7
cyano,N#CCOC(=O)c1cccc(C(F)(F)F)c1,N#CC[O] + O=[C]c1cccc(C(F)(F)F)c1,100.8
hydroxymethyl,O=C(OCCO)c1cccc(C(F)(F)F)c1,O=[C]c1cccc(C(F)(F)F)c1 + [O]CCO,100.9
tert-butyl,CC(C)(C)COC(=O)c1cccc(C(F)(F)F)c1,CC(C)(C)C[O] + O=[C]c1cccc(C(F)(F)F)c1,101.0
ethynyl,C#CCOC(=O)c1cccc(C(F)(F)F)c1,C#CC[O] + O=[C]c1cccc(C(F)(F)F)c1,101.1
cyclopropyl,O=C(OCC1CC1)c1cccc(C(F)(F)F)c1,O=[C]c1cccc(C(F)(F)F)c1 + [O]CC1CC1,101.1
aminomethyl,NCCOC(=O)c1cccc(C(F)(F)F)c1,NCC[O] + O=[C]c1cccc(C(F)(F)F)c1,101.2
vinyl,C=CCOC(=O)c1cccc(C(F)(F)F)c1,C=CC[O] + O=[C]c1cccc(C(F)(F)F)c1,101.3
isopropyl,CC(C)COC(=O)c1cccc(C(F)(F)F)c1,CC(C)C[O] + O=[C]c1cccc(C(F)(F)F)c1,101.4
H,COC(=O)c1cccc(C(F)(F)F)c1,C[O] + O=[C]c1cccc(C(F)(F)F)c1,101.4
dimethylamino,CN(C)COC(=O)c1cccc(C(F)(F)F)c1,CN(C)C[O] + O=[C]c1cccc(C(F)(F)F)c1,101.4
ethyl,CCCOC(=O)c1cccc(C(F)(F)F)c1,CCC[O] + O=[C]c1cccc(C(F)(F)F)c1,101.5
methyl,CCOC(=O)c1cccc(C(F)(F)F)c1,CC[O] + O=[C]c1cccc(C(F)(F)F)c1,101.5
carboxy,O=C(O)COC(=O)c1cccc(C(F)(F)F)c1,[O]CC(=O)O + O=[C]c1cccc(C(F)(F)F)c1,101.6
acetamido,CC(=O)NCOC(=O)c1cccc(C(F)(F)F)c1,CC(=O)NC[O] + O=[C]c1cccc(C(F)(F)F)c1,102.1
methoxycarbonyl,COC(=O)COC(=O)c1cccc(C(F)(F)F)c1,COC(=O)C[O] + O=[C]c1cccc(C(F)(F)F)c1,102.7

substituent,molecule,product,bond dissociation enthalpy (kcal/mol)
isopropyl,CC(C)N1CCC([N+](=O)[O-])CC1,CC(C)N1[CH]CC([N+](=O)[O-])CC1 + [H],91.0
tert-butyl,CC(C)(C)N1CCC([N+](=O)[O-])CC1,CC(C)(C)N1[CH]CC([N+](=O)[O-])CC1 + [H],91.2
phenyl,O=[N+]([O-])C1CCN(c2ccccc2)CC1,O=[N+]([O-])C1C[CH]N(c2ccccc2)CC1 + [H],91.8
carbamoyl,NC(=O)N1CCC([N+](=O)[O-])CC1,NC(=O)N1[CH]CC([N+](=O)[O-])CC1 + [H],91.9
H,O=[N+]([O-])C1CCNCC1,O=[N+]([O-])C1C[CH]NCC1 + [H],91.9
ethyl,CCN1CCC([N+](=O)[O-])CC1,CCN1[CH]CC([N+](=O)[O-])CC1 + [H],91.9
vinyl,C=CN1CCC([N+](=O)[O-])CC1,C=CN1[CH]CC([N+](=O)[O-])CC1 + [H],92.0
aminomethyl,NCN1CCC([N+](=O)[O-])CC1,NCN1[CH]CC([N+](=O)[O-])CC1 + [H],92.0
methyl,CN1CCC([N+](=O)[O-])CC1,CN1[CH]CC([N+](=O)[O-])CC1 + [H],92.0
dimethylamino,CN(C)N1CCC([N+](=O)[O-])CC1,CN(C)N1[CH]CC([N+](=O)[O-])CC1 + [H],92.1
benzyl,O=[N+]([O-])C1CCN(Cc2ccccc2)CC1,O=[N+]([O-])C1C[CH]N(Cc2ccccc2)CC1 + [H],92.1
cyclopropyl,O=[N+]([O-])C1CCN(C2CC2)CC1,O=[N+]([O-])C1C[CH]N(C2CC2)CC1 + [H],92.5
amino,NN1CCC([N+](=O)[O-])CC1,NN1[CH]CC([N+](=O)[O-])CC1 + [H],92.7
hydroxymethyl,O=[N+]([O-])C1CCN(CO)CC1,O=[N+]([O-])C1C[CH]N(CO)CC1 + [H],93.1
nitro,O=[N+]([O-])C1CCN([N+](=O)[O-])CC1,O=[N+]([O-])C1C[CH]N([N+](=O)[O-])CC1 + [H],93.6
mercapto,O=[N+]([O-])C1CCN(S)CC1,O=[N+]([O-])C1C[CH]N(S)CC1 + [H],93.8
acetyl,CC(=O)N1CCC([N+](=O)[O-])CC1,CC(=O)N1[CH]CC([N+](=O)[O-])CC1 + [H],93.9
methylthio,CSN1CCC([N+](=O)[O-])CC1,CSN1[CH]CC([N+](=O)[O-])CC1 + [H],93.9
formyl,O=CN1CCC([N+](=O)[O-])CC1,O=CN1[CH]CC([N+](=O)[O-])CC1 + [H],94.0
acetamido,CC(=O)NN1CCC([N+](=O)[O-])CC1,CC(=O)NN1[CH]CC([N+](=O)[O-])CC1 + [H],94.2
methoxycarbonyl,COC(=O)N1CCC([N+](=O)[O-])CC1,COC(=O)N1[CH]CC([N+](=O)[O-])CC1 + [H],94.5
carboxy,O=C(O)N1CCC([N+](=O)[O-])CC1,O=C(O)N1[CH]CC([N+](=O)[O-])CC1 + [H],94.5
methylsulfonyl,CS(=O)(=O)N1CCC([N+](=O)[O-])CC1,CS(=O)(=O)N1[CH]CC([N+](=O)[O-])CC1 + [H],94.6
cyano,N#CN1CCC([N+](=O)[O-])CC1,N#CN1[CH]CC([N+](=O)[O-])CC1 + [H],94.8
methoxy,CON1CCC([N+](=O)[O-])CC1,CON1[CH]CC([N+](=O)[O-])CC1 + [H],95.1
hydroxy,O=[N+]([O-])C1CCN(O)CC1,O=[N+]([O-])C1C[CH]N(O)CC1 + [H],95.3
acetoxy,CC(=O)ON1CCC([N+](=O)[O-])CC1,CC(=O)ON1[CH]CC([N+](=O)[O-])CC1 + [H],95.6
ethynyl,C#CN1CCC([N+](=O)[O-])CC1,C#CN1[CH]CC([N+](=O)[O-])CC1 + [H],95.7
trifluoromethyl,O=[N+]([O-])C1CCN(C(F)(F)F)CC1,O=[N+]([O-])C1C[CH]N(C(F)(F)F)CC1 + [H],97.2